# Conformers, calculated (isolated molecules, atoms numbered as in the SMILES, hydrogens last, machine-learned potential, ±0.4 kJ/mol)

## C=C(C)C(=C)/C=C\C#CC

conformer: shape, relative energy (kJ/mol)
- 1: C1-C2-C4-C5 -172°; C2-C4-C6-C7 -135°, 0.00
- 2: C1-C2-C4-C5 62°; C2-C4-C6-C7 18°, 4.00
- 3: C1-C2-C4-C5 48°; C2-C4-C6-C7 -147°, 8.13
- 4: C1-C2-C4-C5 47°; C2-C4-C6-C7 -145°, 8.19
- 5: C1-C2-C4-C5 123°; C2-C4-C6-C7 -28°, 11.89

## C=C(C)C(=C)/C=C/C(=O)OC

- 1: C1-C2-C4-C5 68°; C2-C4-C6-C7 11°; C6-C7-C8-O9 1°; C7-C8-O10-C11 180°, 0.00
- 2: C1-C2-C4-C5 70°; C2-C4-C6-C7 10°; C6-C7-C8-O9 -179°; C7-C8-O10-C11 -179°, 2.72
- 3: C1-C2-C4-C5 -143°; C2-C4-C6-C7 15°; C6-C7-C8-O9 -179°; C7-C8-O10-C11 -180°, 4.82
- 4: C1-C2-C4-C5 45°; C2-C4-C6-C7 -146°; C6-C7-C8-O9 -1°; C7-C8-O10-C11 180°, 8.03

## C=C(C)C(=C)/C=C\C(=O)OC

- 1: C1-C2-C4-C5 176°; C2-C4-C6-C7 119°; C6-C7-C8-O9 -19°; C7-C8-O10-C11 178°, 0.00
- 2: C1-C2-C4-C5 -175°; C2-C4-C6-C7 -122°; C6-C7-C8-O9 4°; C7-C8-O10-C11 -179°, 0.03
- 3: C1-C2-C4-C5 173°; C2-C4-C6-C7 125°; C6-C7-C8-O9 139°; C7-C8-O10-C11 179°, 0.76
- 4: C1-C2-C4-C5 -159°; C2-C4-C6-C7 49°; C6-C7-C8-O9 -141°; C7-C8-O10-C11 -175°, 2.34
- 5: C1-C2-C4-C5 -46°; C2-C4-C6-C7 109°; C6-C7-C8-O9 -20°; C7-C8-O10-C11 179°, 9.02

## C=C(C)C(=C)/C=C\C(N)=O

- 1: C1-C2-C4-C5 172°; C2-C4-C6-C7 121°; C6-C7-C8-N9 -52°; C7-C8-N9-H20 15°, 0.00
- 2: C1-C2-C4-C5 -171°; C2-C4-C6-C7 -116°; C6-C7-C8-N9 49°; C7-C8-N9-H20 -172°, 0.00
- 3: C1-C2-C4-C5 175°; C2-C4-C6-C7 115°; C6-C7-C8-N9 -5°; C7-C8-N9-H20 176°, 0.45
- 4: C1-C2-C4-C5 49°; C2-C4-C6-C7 26°; C6-C7-C8-N9 48°; C7-C8-N9-H20 -17°, 9.84